A distorted molecule, calculated positions (Å) and forces (kcal/mol/Å, ±0.2). Atoms in the order of the SMILES, hydrogens last

C=CC[C@@H](O)c1ccc(N)cc1

Energy above the relaxed shape: 46.9 kcal/mol

atom x y z Fx Fy Fz
C1 2.714 -0.383 3.222 34.9 -95.0 226.4
C2 2.692 0.154 2.121 -21.2 85.8 -186.7
C3 1.387 0.396 1.336 13.6 72.4 52.7
C4 1.262 -0.551 0.223 -162.1 9.2 32.3
O5 1.086 -1.819 0.747 36.4 -36.4 18.2
C6 -0.133 -0.236 -0.551 72.3 3.7 7.6
C7 -0.057 0.596 -1.690 4.6 5.9 16.4
C8 -1.200 1.019 -2.332 -27.4 -59.4 69.9
C9 -2.440 0.516 -1.870 36.0 -18.5 -4.1
N10 -3.611 0.871 -2.497 -39.8 9.7 -70.5
C11 -2.430 -0.407 -0.830 -76.3 -5.8 29.8
C12 -1.332 -0.742 -0.064 25.4 44.2 -73.0
H13 1.792 -0.658 3.845 30.3 8.8 -27.1
H14 3.731 -0.571 3.800 -51.0 7.4 -29.0
H15 3.604 0.442 1.578 -6.0 -4.4 7.8
H16 0.568 0.418 2.076 0.3 -19.1 -10.0
H17 1.326 1.476 1.008 12.3 -23.9 -4.2
H18 2.017 -0.366 -0.383 85.0 -0.8 -75.0
H19 1.791 -1.950 1.429 -20.9 1.0 -18.7
H20 0.891 1.025 -2.037 -4.6 -11.2 6.5
H21 -1.201 1.607 -3.141 6.0 51.8 -65.8
H22 -4.405 0.197 -2.514 29.2 14.7 11.2
H23 -3.461 1.154 -3.518 -4.8 -10.0 50.6
H24 -3.473 -0.757 -0.510 36.5 6.0 -9.9
H25 -1.288 -1.409 0.707 -8.5 -35.9 44.8